Enthalpies of isomers (calculated, isolated molecules, 298.15 K, from a machine-learned potential, ±1.1 kJ/mol)

C2H3BrClF:

isomer	ΔH relative to the lowest isomer listed (kJ/mol)
F[C@@H](Cl)CBr	0.0
FC[C@@H](Cl)Br	19.5

C17H17FN2O2S:

isomer	ΔH relative to the lowest isomer listed (kJ/mol)
C#C[C@@H]1CC[C@@H](CNC(=O)Oc2cccc3ncsc23)C[C@@H]1F	0.0
C#C[C@@H]1CC[C@H](CNC(=O)Oc2cccc3ncsc23)C[C@@H]1F	3.0
C#C[C@@H]1CC[C@@H](CNC(=O)Oc2cccc3ncsc23)C[C@H]1F	7.1

C8H12O3:

isomer	ΔH relative to the lowest isomer listed (kJ/mol)
O=C(O)/C=C\[C@@H]1C[C@H]1CCO	0.0
O=C(O)/C=C/[C@@H]1C[C@@H]1CCO	7.3
O=C(O)/C=C/[C@@H]1C[C@H]1CCO	9.2
O=C(O)/C=C\[C@@H]1C[C@@H]1CCO	10.9

C17H28N2O2S:

isomer	ΔH relative to the lowest isomer listed (kJ/mol)
C#C[C@@H]1[C@@H](C(N)=O)CCC[C@H]1OCCS[C@@H]1CCCNCC1	0.0
C#C[C@@H]1[C@@H](OCCS[C@@H]2CCCNCC2)CCC[C@@H]1C(N)=O	13.0
C#C[C@@H]1[C@H](OCCS[C@@H]2CCCNCC2)CCC[C@H]1C(N)=O	13.6
C#C[C@@H]1[C@@H](C(N)=O)CCC[C@H]1OCCS[C@H]1CCCNCC1	16.1

C6H14N4O7S:

isomer	ΔH relative to the lowest isomer listed (kJ/mol)
NS(=O)(=O)[C@@]1(/C=N/O)CN[C@@](O)(CO)O[C@H]1NO	0.0
NS(=O)(=O)[C@@]1(/C=N/O)CN[C@@](O)(CO)O[C@@H]1NO	10.6
NS(=O)(=O)[C@@]1(/C=N/O)CN[C@](O)(CO)O[C@H]1NO	10.6
NS(=O)(=O)[C@@]1(/C=N\O)CN[C@@](O)(CO)O[C@@H]1NO	23.4

C11H11F3O2:

isomer	ΔH relative to the lowest isomer listed (kJ/mol)
Cc1ccc(/C=C(\O)COC(F)(F)F)cc1	0.0
Cc1ccc(/C=C(/O)COC(F)(F)F)cc1	7.8